# Bond strengths, computed (isolated molecules, 298.15 K, ±1.9 kJ/mol)

## C1CC2CSSC2C1

bond: radicals formed | bond dissociation enthalpy (kJ/mol)
C-H: [CH]1CC2CSSC2C1 + hydrogen atom, [H] | 410
C-H: [CH]1CCC2SSCC12 + hydrogen atom, [H] | 407
C-H: [CH]1CCC2CSSC12 + hydrogen atom, [H] | 403
C-H: C1C[C]2CSSC2C1 + hydrogen atom, [H] | 402
C-H: C1C[C]2SSCC2C1 + hydrogen atom, [H] | 388
C-H: [CH]1SSC2CCCC12 + hydrogen atom, [H] | 387

## C1CC2Cc3nnoc3CCC2NCN1

C-H: [CH]1Cc2onnc2CC2CCNCNC12 + hydrogen atom, [H] | 416
C-H: [CH]1CNCNC2CCc3onnc3CC12 + hydrogen atom, [H] | 407
N-H: C1CC2Cc3nnoc3CCC2NC[N]1 + hydrogen atom, [H] | 398
N-H: C1CC2Cc3nnoc3CCC2[N]CN1 + hydrogen atom, [H] | 395
C-H: C1C[C]2Cc3nnoc3CCC2NCN1 + hydrogen atom, [H] | 394
C-H: [CH]1NCCC2Cc3nnoc3CCC2N1 + hydrogen atom, [H] | 391
C-H: [CH]1CC2Cc3nnoc3CCC2NCN1 + hydrogen atom, [H] | 383
C-H: [CH]1c2nnoc2CCC2NCNCCC12 + hydrogen atom, [H] | 377
C-H: C1CC2Cc3nnoc3CC[C]2NCN1 + hydrogen atom, [H] | 366
C-H: [CH]1CC2NCNCCC2Cc2nnoc21 + hydrogen atom, [H] | 361

## C1CC2NC2CS1

C-H: C1CC2N[C]2CS1 + hydrogen atom, [H] | 429
C-H: C1C[C]2NC2CS1 + hydrogen atom, [H] | 426
C-H: [CH]1CSCC2NC12 + hydrogen atom, [H] | 398
N-H: C1CC2[N]C2CS1 + hydrogen atom, [H] | 397
C-H: [CH]1CC2NC2CS1 + hydrogen atom, [H] | 388
C-H: [CH]1SCCC2NC12 + hydrogen atom, [H] | 372

## C1CC2NCC2CN1

C-H: C1CC2NC[C]2CN1 + hydrogen atom, [H] | 417
C-H: [CH]1CNCC2CNC12 + hydrogen atom, [H] | 407
N-H: C1CC2[N]CC2CN1 + hydrogen atom, [H] | 390
C-H: [CH]1NC2CCNCC12 + hydrogen atom, [H] | 390
N-H: C1CC2NCC2C[N]1 + hydrogen atom, [H] | 389
C-H: C1C[C]2NCC2CN1 + hydrogen atom, [H] | 384
C-H: [CH]1CC2NCC2CN1 + hydrogen atom, [H] | 377
C-H: [CH]1NCCC2NCC12 + hydrogen atom, [H] | 373